# Calculated tautomeric equilibria (gas phase, 298.15 K, ±2 kJ/mol)

tautomer A: tautomer B | ΔH (A to B) (kJ/mol) | ΔG (A to B) (kJ/mol) | B at equilibrium (%)
C=C(O)N1CCC(O)C1: CC(=O)N1CCC(O)C1 | -102 | -103 | >99
CC(=O)N1CCC(=[N+]([O-])O)C1: CC(=O)N1CCC([N+](=O)[O-])C1 | -48 | -46 | >99
C=C(O)N1CCC([N+](=O)[O-])C1: CC(=O)N1CCC([N+](=O)[O-])C1 | -101 | -102 | >99
C=C(O)N1CCC(=[N+]([O-])O)C1: CC(=O)N1CCC([N+](=O)[O-])C1 | -143 | -144 | >99
C=C(O)NC1CCN(Br)C1: CC(=O)NC1CCN(Br)C1 | -102 | -106 | >99
CC(O)=NC1CCN(Br)C1: CC(=O)NC1CCN(Br)C1 | -46 | -53 | >99